Enthalpies of homolysis (computed, gas phase, 298.15 K, from a machine-learned potential, ±0.4 kcal/mol):

O=COCC1CC1:

bond	radicals formed	enthalpy of homolysis (kcal/mol)
C-O	[O]C=O + [CH2]C1CC1	89.5
C-H	O=CO[CH]C1CC1 + [H]	96.5
C-H	O=[C]OCC1CC1 + [H]	98.7
C-C	[CH2]OC=O + [CH]1CC1	99.0
C-O	[CH]=O + [O]CC1CC1	99.8
C-H	O=COC[C]1CC1 + [H]	107.5
C-H	O=COCC1[CH]C1 + [H]	109.1

O=COCCCO:

bond	radicals formed	enthalpy of homolysis (kcal/mol)
C-C	[CH2]COC=O + [CH2]O	90.2
C-C	[CH2]OC=O + [CH2]CO	92.7
C-O	[O]C=O + [CH2]CCO	95.0
C-H	O=COCC[CH]O + [H]	96.6
C-O	[CH2]CCOC=O + [OH]	97.1
C-H	O=[C]OCCCO + [H]	99.8
C-H	O=CO[CH]CCO + [H]	100.9
C-H	O=COC[CH]CO + [H]	101.6
C-O	[CH]=O + [O]CCCO	102.0
O-H	[O]CCCOC=O + [H]	107.5

O=COCCF:

bond	radicals formed	enthalpy of homolysis (kcal/mol)
C-C	[CH2]OC=O + [CH2]F	90.7
C-O	[O]C=O + [CH2]CF	91.3
C-H	O=CO[CH]CF + [H]	98.1
C-H	O=COC[CH]F + [H]	99.3
C-H	O=[C]OCCF + [H]	99.7
C-O	[CH]=O + [O]CCF	100.2
C-F	[CH2]COC=O + [F]	112.3

O=COCCl:

bond	radicals formed	enthalpy of homolysis (kcal/mol)
C-Cl	[CH2]OC=O + [Cl]	80.5
C-O	[O]C=O + [CH2]Cl	86.6
C-O	[CH]=O + [O]CCl	94.3
C-H	O=CO[CH]Cl + [H]	97.1
C-H	O=[C]OCCl + [H]	98.0

O=COCO:

bond	radicals formed	enthalpy of homolysis (kcal/mol)
C-O	[O]C=O + [CH2]O	95.1
C-H	O=CO[CH]O + [H]	98.2
C-O	[CH]=O + [O]CO	98.6
C-H	O=[C]OCO + [H]	99.7
C-O	[CH2]OC=O + [OH]	100.4
O-H	[O]COC=O + [H]	107.5

O=COCOC(F)(F)F:

bond	radicals formed	enthalpy of homolysis (kcal/mol)
C-O	[O]C=O + [CH2]OC(F)(F)F	91.3
C-O	[CH]=O + [O]COC(F)(F)F	94.9
C-O	[CH2]OC=O + [O]C(F)(F)F	97.2
C-H	O=[C]OCOC(F)(F)F + [H]	98.3
C-O	[O]COC=O + F[C](F)F	99.4
C-H	O=CO[CH]OC(F)(F)F + [H]	100.4
C-F	O=COCO[C](F)F + [F]	126.9

O=COC[N+](=O)[O-]:

bond	radicals formed	enthalpy of homolysis (kcal/mol)
C-N	[CH2]OC=O + O=[N+][O-]	57.8
C-O	[O]C=O + [CH2][N+](=O)[O-]	88.8
C-O	[CH]=O + [O]C[N+](=O)[O-]	97.8
C-H	O=CO[CH][N+](=O)[O-] + [H]	100.4
C-H	O=[C]OC[N+](=O)[O-] + [H]	101.7

C#CCCOCOCN:

bond	radicals formed	enthalpy of homolysis (kcal/mol)
C-C	C#C[CH2] + [CH2]OCOCN	76.3
C-O	C#CCCOC[O] + [CH2]N	83.3
C-O	C#CC[CH2] + NCOC[O]	85.9
C-O	C#CCC[O] + [CH2]OCN	88.1
C-O	C#CCCO[CH2] + NC[O]	88.3
C-N	C#CCCOCO[CH2] + [NH2]	88.7
C-H	C#C[CH]COCOCN + [H]	90.4
C-H	C#CCCO[CH]OCN + [H]	96.3
C-H	C#CC[CH]OCOCN + [H]	96.5
C-H	C#CCCOCO[CH]N + [H]	96.9
N-H	C#CCCOCOC[NH] + [H]	103.2
C-C	[C]#C + [CH2]COCOCN	125.1
C-H	[C]#CCCOCOCN + [H]	133.4